**Bonds broken and formed, calculated (gas phase, 298.15 K, bond dissociation enthalpies in kcal/mol, ±0.6 kcal/mol)**

COC(=O)c1cccc2ccc(C=O)cc12 + Br -> CBr + O=Cc1ccc2cccc(C(=O)O)c2c1
Broken: C-O in COC(=O)c1cccc2ccc(C=O)cc12 87.1, Br-H in Br 87.2
Formed: C-Br in CBr 70.2, O-H in O=Cc1ccc2cccc(C(=O)O)c2c1 109.0
ΔH = 174.3 - 179.2 = -4.9 kcal/mol

COC(=O)c1cccc2ccc(CN)cc12 + F -> NF + COC(=O)c1cccc2ccc(C)cc12
Broken: N-C in COC(=O)c1cccc2ccc(CN)cc12 72.5, F-H in F 136.3
Formed: N-F in NF 69.7, C-H in COC(=O)c1cccc2ccc(C)cc12 88.8
ΔH = 208.8 - 158.5 = 50.3 kcal/mol

COC(=O)c1cccc2ccc(CO)cc12 + [H][H] -> CO + COC(=O)c1cccc2ccccc12
Broken: C-C in COC(=O)c1cccc2ccc(CO)cc12 99.8, H-H in [H][H] 104.1
Formed: C-H in CO 96.0, C-H in COC(=O)c1cccc2ccccc12 112.5
ΔH = 203.9 - 208.5 = -4.6 kcal/mol